# Computed reaction enthalpies from bond strengths (gas phase, 298.15 K, bond dissociation enthalpies in kJ/mol, from a machine-learned potential, ±2 kJ/mol)

O=CC=CC(O)C(F)(F)F + N → NC=CC=O + OCC(F)(F)F
Broken: C-C in O=CC=CC(O)C(F)(F)F 409, N-H in N 449
Formed: C-N in NC=CC=O 468, C-H in OCC(F)(F)F 404
ΔH = 858 - 872 = -14 kJ/mol

Cn1cccn1 + OO → OCn1cccn1 + O
Broken: C-H in Cn1cccn1 394, O-O in OO 210
Formed: C-O in OCn1cccn1 382, H-O in O 496
ΔH = 604 - 878 = -274 kJ/mol